## Reaction energies, calculated (gas phase, 298.15 K, ±0.03 eV)

| reaction | type | heat of reaction (eV) | Gibbs energy of reaction (eV) |
| --- | --- | --- | --- |
| CC#CC1CCC(C#N)C1=O + ClCl ⇌ CC#CC1CCC(Cl)(C#N)C1=O + Cl | chlorination of a saturated carbon | -1.028 | -0.994 |